# Bond lengths and angles of O[SiH2]OCOC(F)(F)F, computed (isolated molecules, atoms numbered as in the SMILES, hydrogens last)

{"bond": "O1-Si2", "length_angstrom": 1.625}
{"bond": "Si2-O3", "length_angstrom": 1.648}
{"bond": "O3-C4", "length_angstrom": 1.381}
{"bond": "C4-O5", "length_angstrom": 1.430}
{"bond": "O5-C6", "length_angstrom": 1.342}
{"bond": "C6-F7", "length_angstrom": 1.321}
{"bond": "C6-F8", "length_angstrom": 1.339}
{"bond": "C6-F9", "length_angstrom": 1.334}

{"angle": "O1-Si2-O3", "value_degrees": 113.1}
{"angle": "Si2-O3-C4", "value_degrees": 124.8}
{"angle": "O3-C4-O5", "value_degrees": 112.7}
{"angle": "C4-O5-C6", "value_degrees": 117.2}
{"angle": "O5-C6-F7", "value_degrees": 108.2}
{"angle": "O5-C6-F8", "value_degrees": 112.7}
{"angle": "O5-C6-F9", "value_degrees": 112.9}
{"angle": "F7-C6-F8", "value_degrees": 107.6}
{"angle": "F7-C6-F9", "value_degrees": 108.6}
{"angle": "F8-C6-F9", "value_degrees": 106.8}